**Calculated tautomers (gas phase, 298.15 K, from a machine-learned potential, ±1.5 kJ/mol)**

tautomer A,tautomer B,ΔH (A to B) (kJ/mol),ΔG (A to B) (kJ/mol)
CCC(C)CC(=O)O,CCC(C)C=C(O)O,107,105
CCC(C)CC(C)=O,CCC(C)C=C(C)O,41,44
CCC(C)CC(C)=O,C=C(O)CC(C)CC,48,51
CCC(C)NC(C)=O,CCC(C)N=C(C)O,52,54
CCC(C)NC(C)=O,C=C(O)NC(C)CC,103,107
CCC(C)[N+](=O)[O-],CCC(C)=[N+]([O-])O,51,47
C#CC(C)CCC(=O)OC,C#CC(C)CC=C(O)OC,108,107
C#CC(C)CC[N+](=O)[O-],C#CC(C)CC=[N+]([O-])O,48,47
C#CCCC(C)C=O,C#CCCC(C)=CO,34,32
C#CCCC(C)[N+](=O)[O-],C#CCCC(C)=[N+]([O-])O,47,44